# Bond lengths and angles of Fc1c[nH]c2cc(Cc3ccccc3)ccc12, computed (isolated molecules, atoms numbered as in the SMILES, hydrogens last)

bond	length (Å)
F1-C2	1.335
C2:C3	1.361
C3:N4	1.383
N4:C5	1.371
C5:C6	1.398
C6:C7	1.383
C7-C8	1.508
C8-C9	1.512
C9:C10	1.396
C10:C11	1.389
C11:C12	1.392
C12:C13	1.389
C13:C14	1.392
C7:C15	1.414
C15:C16	1.378
C16:C17	1.403
C17:C2	1.423
C17:C5	1.409
C14:C9	1.393

angle	value (degrees)
F1-C2-C3	125.6
F1-C2-C17	125.0
C3-C2-C17	109.4
C2-C3-N4	107.5
C3-N4-C5	109.6
N4-C5-C6	130.1
N4-C5-C17	108.1
C6-C5-C17	121.7
C5-C6-C7	118.3
C6-C7-C8	120.6
C6-C7-C15	120.1
C8-C7-C15	119.3
C7-C8-C9	113.6
C8-C9-C10	120.7